Calculated geometry (gas phase, Å, at the energy minimum)

O=C1C[C@@H](c2ccccc2)CCN1O, C11H13NO2:

27
O=C1C[C@@H](c2ccccc2)CCN1O
C 1.668 2.337 -2.203
H 1.918 2.565 -3.230
H 0.706 -0.830 1.633
C -0.210 -2.610 0.859
N -1.581 -2.307 1.203
H -0.193 -3.219 -0.049
H 1.552 -1.556 0.272
H -0.339 -0.914 -1.222
H 0.639 0.522 -2.706
H -2.176 0.486 -0.396
C 2.065 3.191 -1.183
C -2.315 -1.263 0.762
C 0.610 0.869 -0.592
C -1.547 -0.045 0.316
C 0.946 1.184 -1.907
H 2.040 3.546 0.935
O -2.321 -3.451 1.496
C 1.736 2.887 0.135
C 1.014 1.736 0.426
H -3.230 -3.111 1.369
O -3.542 -1.325 0.794
C 0.565 -1.319 0.668
H -1.426 0.606 1.185
H 2.625 4.087 -1.409
C -0.177 -0.379 -0.281
H 0.763 1.515 1.456
H 0.208 -3.203 1.670

Rotational constants (GHz): 1.949, 0.336, 0.322

F/C=C/OCc1ccncc1, C8H8FNO:

19
F/C=C/OCc1ccncc1
C -1.081 -1.274 0.508
H 2.846 1.727 -0.720
H 3.500 -0.966 0.678
C 2.859 -0.204 0.261
C 3.373 0.900 -0.276
H -0.308 -1.953 0.835
N -3.434 -0.845 0.226
F 4.712 1.049 -0.292
C -2.423 -1.628 0.607
H -1.610 1.778 -0.831
O 1.544 -0.516 0.360
H 0.879 0.594 -1.238
C -3.108 0.349 -0.277
H -3.935 0.978 -0.583
H -2.699 -2.592 1.014
C -1.803 0.797 -0.416
H 0.790 1.399 0.337
C -0.758 -0.032 -0.017
C 0.656 0.441 -0.177

Rotational constants (GHz): 4.453, 0.425, 0.389

F/C=C\OCc1ccncc1, C8H8FNO:

19
F/C=C\OCc1ccncc1
H -0.070 1.423 1.760
N -1.438 0.270 -2.695
H -0.212 -1.692 -0.241
C -0.765 0.370 0.029
H 3.645 -1.159 0.929
C -1.265 1.488 -0.631
H -1.981 2.243 -2.509
C 2.629 -1.318 1.248
C -0.439 0.427 1.498
C -1.588 1.386 -1.978
C -0.605 -0.799 -0.705
C -0.951 -0.794 -2.052
H -1.399 2.428 -0.111
C 1.753 -0.337 1.428
H -1.333 0.230 2.087
H 2.046 0.686 1.227
H -0.829 -1.691 -2.645
F 2.306 -2.600 1.466
O 0.497 -0.561 1.895

Rotational constants (GHz): 2.345, 0.623, 0.536